Bond dissociation enthalpies, computed (isolated molecules, 298.15 K, ±2 kJ/mol)

COC(=O)C(N)C(=O)NCS:

bond  radicals formed                bond dissociation enthalpy (kJ/mol)
N-H   COC(=O)C(N)C(=O)[N]CS + [H]    470.7
N-H   COC(=O)C([NH])C(=O)NCS + [H]   427.8
C-O   C[O] + NC([C]=O)C(=O)NCS       424.2
C-H   [CH2]OC(=O)C(N)C(=O)NCS + [H]  418.7
C-N   COC(=O)C(N)[C]=O + [NH]CS      415.8
C-N   COC(=O)C(N)C([NH])=O + [CH2]S  392.0
C-H   COC(=O)C(N)C(=O)N[CH]S + [H]   385.7
C-O   [CH3] + NC(C([O])=O)C(=O)NCS   371.0
S-H   COC(=O)C(N)C(=O)NC[S] + [H]    370.1
C-C   CO[C]=O + N[CH]C(=O)NCS        330.2
C-N   COC(=O)[CH]C(=O)NCS + [NH2]    329.0
C-H   COC(=O)[C](N)C(=O)NCS + [H]    297.0
C-C   COC(=O)[CH]N + O=[C]NCS        294.0
C-S   [CH2]NC(=O)C(N)C(=O)OC + [SH]  286.8

NNC1CCCCCC1:

bond  radicals formed        bond dissociation enthalpy (kJ/mol)
C-H   NNC1[CH]CCCCC1 + [H]   403.6
C-H   NNC1CC[CH]CCC1 + [H]   403.2
C-H   NNC1C[CH]CCCC1 + [H]   401.9
C-H   NN[C]1CCCCCC1 + [H]    376.4
N-H   [NH]NC1CCCCCC1 + [H]   340.1
N-H   N[N]C1CCCCCC1 + [H]    334.9
C-N   [NH]N + [CH]1CCCCCC1   271.6
N-N   [NH2] + [NH]C1CCCCCC1  270.0

CCc1cc(S(C)(=O)=O)n[nH]1:

bond  radicals formed                      bond dissociation enthalpy (kJ/mol)
C-H   CCc1[c]c(S(C)(=O)=O)n[nH]1 + [H]     512.5
C-C   [CH2]C + CS(=O)(=O)c1c[c][nH]n1      465.3
N-H   CCC1=CC(S(C)(=O)=O)=N[N]1 + [H]      446.3
C-H   [CH2]S(=O)(=O)c1cc(CC)[nH]n1 + [H]   437.8
C-H   [CH2]Cc1cc(S(C)(=O)=O)n[nH]1 + [H]   424.5
C-H   C[CH]c1cc(S(C)(=O)=O)n[nH]1 + [H]    366.7
C-S   CCc1c[c]n[nH]1 + C[S](=O)=O          356.8
C-C   [CH3] + [CH2]c1cc(S(C)(=O)=O)n[nH]1  327.6
C-S   CCc1cc([S](=O)=O)n[nH]1 + [CH3]      304.8

CC(C)c1cc2ccnnc2nc1CNC1CCCCC1:

bond  radicals formed                          bond dissociation enthalpy (kJ/mol)
C-H   CC(C)c1[c]c2ccnnc2nc1CNC1CCCCC1 + [H]    466.1
C-H   CC(C)c1cc2[c]cnnc2nc1CNC1CCCCC1 + [H]    462.8
C-H   CC(C)c1cc2c[c]nnc2nc1CNC1CCCCC1 + [H]    462.3
C-H   [CH2]C(C)c1cc2ccnnc2nc1CNC1CCCCC1 + [H]  425.5
C-C   C[CH]C + [c]1cc2ccnnc2nc1CNC1CCCCC1      424.8
C-H   CC(C)c1cc2ccnnc2nc1CNC1[CH]CCCC1 + [H]   418.6
C-H   CC(C)c1cc2ccnnc2nc1CNC1CC[CH]CC1 + [H]   414.8
C-H   CC(C)c1cc2ccnnc2nc1CNC1C[CH]CCC1 + [H]   414.1
N-H   CC(C)c1cc2ccnnc2nc1C[N]C1CCCCC1 + [H]    399.4
C-H   CC(C)c1cc2ccnnc2nc1CN[C]1CCCCC1 + [H]    380.9
C-C   CC(C)c1[c]nc2nnccc2c1 + [CH2]NC1CCCCC1   375.9
C-H   C[C](C)c1cc2ccnnc2nc1CNC1CCCCC1 + [H]    370.4
C-N   CC(C)c1cc2ccnnc2nc1C[NH] + [CH]1CCCCC1   352.4
C-C   [CH3] + C[CH]c1cc2ccnnc2nc1CNC1CCCCC1    315.5
C-N   [CH2]c1nc2nnccc2cc1C(C)C + [NH]C1CCCCC1  305.9
C-H   CC(C)c1cc2ccnnc2nc1[CH]NC1CCCCC1 + [H]   298.3

C#CCOC(=O)OCN(C)C:

bond  radicals formed              bond dissociation enthalpy (kJ/mol)
C-H   [C]#CCOC(=O)OCN(C)C + [H]    558.6
C-C   [C]#C + [CH2]OC(=O)OCN(C)C   505.1
C-O   C#CCO[C]=O + CN(C)C[O]       429.0
C-O   C#CC[O] + CN(C)CO[C]=O       418.9
C-H   C#CCOC(=O)O[CH]N(C)C + [H]   404.4
C-H   C#CCOC(=O)OCN([CH2])C + [H]  394.6
C-H   C#C[CH]OC(=O)OCN(C)C + [H]   365.9
C-O   C#CCOC([O])=O + [CH2]N(C)C   362.6
C-N   C#CCOC(=O)O[CH2] + C[N]C     353.9
C-N   C#CCOC(=O)OC[N]C + [CH3]     342.3
C-O   C#C[CH2] + CN(C)COC([O])=O   307.6

C=CC(F)OCC=CC1CO1:

bond  radicals formed              bond dissociation enthalpy (kJ/mol)
C-H   [CH]=CC(F)OCC=CC1CO1 + [H]   468.5
C-H   C=[C]C(F)OCC=CC1CO1 + [H]    467.1
C-H   C=CC(F)OC[C]=CC1CO1 + [H]    461.7
C-H   C=CC(F)OCC=[C]C1CO1 + [H]    460.6
C-C   [CH]=CCOC(F)C=C + [CH]1CO1   451.5
C-H   C=CC(F)OCC=CC1[CH]O1 + [H]   435.8
C-F   C=C[CH]OCC=CC1CO1 + [F]      427.4
C-C   [CH]=C + F[CH]OCC=CC1CO1     425.6
C-C   [CH2]OC(F)C=C + [CH]=CC1CO1  418.4
C-H   C=CC(F)OCC=C[C]1CO1 + [H]    388.2
C-H   C=C[C](F)OCC=CC1CO1 + [H]    364.0
C-H   C=CC(F)O[CH]C=CC1CO1 + [H]   341.0
C-O   C=C[CH]F + [O]CC=CC1CO1      330.2
C-O   C=CC([O])F + [CH2]C=CC1CO1   290.5

C=Cc1nc(C#N)cc(SC)n1:

bond  radicals formed                 bond dissociation enthalpy (kJ/mol)
C-C   C=Cc1n[c]cc(SC)n1 + [C]#N       520.0
C-H   C=Cc1nc(C#N)[c]c(SC)n1 + [H]    487.0
C-C   [CH]=C + CSc1cc(C#N)n[c]n1      484.9
C-H   C=[C]c1nc(C#N)cc(SC)n1 + [H]    471.8
C-H   [CH]=Cc1nc(C#N)cc(SC)n1 + [H]   471.8
C-H   [CH2]Sc1cc(C#N)nc(C=C)n1 + [H]  399.6
C-S   C=Cc1n[c]cc(C#N)n1 + C[S]       359.3
C-S   C=Cc1nc([S])cc(C#N)n1 + [CH3]   329.4

Nc1cc(O)ccn1:

bond  radicals formed        bond dissociation enthalpy (kJ/mol)
C-H   Nc1cc(O)[c]cn1 + [H]   481.8
C-H   Nc1[c]c(O)ccn1 + [H]   476.7
C-O   Nc1c[c]ccn1 + [OH]     471.6
C-H   Nc1cc(O)c[c]n1 + [H]   449.7
C-N   [NH2] + Oc1c[c]ncc1    440.4
N-H   [NH]c1cc(O)ccn1 + [H]  399.6
O-H   Nc1cc([O])ccn1 + [H]   395.4